## Electron affinities of radicals (computed, isolated molecules, 298.15 K, ±0.02 eV)

{"radical": "[O]CN=CCCl", "anion": "[O-]CN=CCCl", "electron_affinity_ev": 2.529}
{"radical": "CCC(=O)C=C[O]", "anion": "CCC(=O)C=C[O-]", "electron_affinity_ev": 2.855}
{"radical": "[C]#CCCCC(=O)O", "anion": "[C-]#CCCCC(=O)O", "electron_affinity_ev": 3.563}
{"radical": "C#CCC[CH]C(=O)O", "anion": "C#CCC[CH-]C(=O)O", "electron_affinity_ev": 1.919}
{"radical": "C#CCCCC([O])=O", "anion": "C#CCCCC(=O)[O-]", "electron_affinity_ev": 3.531}
{"radical": "CO[CH]C(=O)CSC", "anion": "CO[CH-]C(=O)CSC", "electron_affinity_ev": 1.653}
{"radical": "COCC(=O)[CH]SC", "anion": "COCC(=O)[CH-]SC", "electron_affinity_ev": 1.899}
{"radical": "N#C[C](Br)CCC=O", "anion": "N#C[C-](Br)CCC=O", "electron_affinity_ev": 2.119}
{"radical": "N#CC(Br)C[CH]C=O", "anion": "N#CC(Br)C[CH-]C=O", "electron_affinity_ev": 2.668}
{"radical": "CC(C)(C)[CH]C#N", "anion": "CC(C)(C)[CH-]C#N", "electron_affinity_ev": 1.460}
{"radical": "C=CC(O)[S]", "anion": "C=CC(O)[S-]", "electron_affinity_ev": 2.552}